Conformers, calculated (isolated molecules, atoms numbered as in the SMILES, hydrogens last, ±0.4 kJ/mol)

**CSCO[C@@]1(NCc2nnco2)[C@@H](SC)C[C@H](C)[C@@H]1F**

| conformer | shape | relative energy (kJ/mol) |
| --- | --- | --- |
| 1 | C1-S2-C3-O4 63°; S2-C3-O4-C5 102°; C3-O4-C5-N6 56°; O4-C5-N6-C7 64°; C5-N6-C7-C8 -93° | 0.00 |
| 2 | C1-S2-C3-O4 67°; S2-C3-O4-C5 172°; C3-O4-C5-N6 -74°; O4-C5-N6-C7 -52°; C5-N6-C7-C8 74° | 1.55 |
| 3 | C1-S2-C3-O4 -60°; S2-C3-O4-C5 -123°; C3-O4-C5-N6 51°; O4-C5-N6-C7 51°; C5-N6-C7-C8 -123° | 1.90 |
| 4 | C1-S2-C3-O4 -67°; S2-C3-O4-C5 -91°; C3-O4-C5-N6 72°; O4-C5-N6-C7 51°; C5-N6-C7-C8 178° | 1.95 |
| 5 | C1-S2-C3-O4 -67°; S2-C3-O4-C5 -166°; C3-O4-C5-N6 -37°; O4-C5-N6-C7 -67°; C5-N6-C7-C8 -78° | 6.96 |

**CSCNC(=O)[C@@H](N)c1ccc(C#N)cc1**

| conformer | shape | relative energy (kJ/mol) |
| --- | --- | --- |
| 1 | C1-S2-C3-N4 66°; S2-C3-N4-C5 -105°; C3-N4-C5-O6 -3°; N4-C5-C7-N8 -26°; C5-C7-N8-H24 -71° | 0.00 |
| 2 | C1-S2-C3-N4 -66°; S2-C3-N4-C5 105°; C3-N4-C5-O6 6°; N4-C5-C7-N8 -145°; C5-C7-N8-H24 -37° | 4.31 |
| 3 | C1-S2-C3-N4 65°; S2-C3-N4-C5 -103°; C3-N4-C5-O6 -7°; N4-C5-C7-N8 11°; C5-C7-N8-H24 -158° | 5.92 |
| 4 | C1-S2-C3-N4 -65°; S2-C3-N4-C5 107°; C3-N4-C5-O6 2°; N4-C5-C7-N8 21°; C5-C7-N8-H24 -162° | 6.23 |

**C#CC[C@@H](O)[C@@H](O)Cc1ccncc1**

| conformer | shape | relative energy (kJ/mol) |
| --- | --- | --- |
| 1 | C2-C3-C4-O5 -176°; C3-C4-O5-H19 174°; C3-C4-C6-O7 -175°; C4-C6-O7-H21 178°; C4-C6-C8-C9 -177°; hydrogen bond O5-H···O7 2.20 Å | 0.00 |
| 2 | C2-C3-C4-O5 54°; C3-C4-O5-H19 -49°; C3-C4-C6-O7 -63°; C4-C6-O7-H21 -49°; C4-C6-C8-C9 60°; hydrogen bond O7-H···O5 2.22 Å | 0.48 |
| 3 | C2-C3-C4-O5 54°; C3-C4-O5-H19 -48°; C3-C4-C6-O7 -63°; C4-C6-O7-H21 -52°; C4-C6-C8-C9 166° | 1.80 |
| 4 | C2-C3-C4-O5 -176°; C3-C4-O5-H19 170°; C3-C4-C6-O7 -174°; C4-C6-O7-H21 -88°; C4-C6-C8-C9 175°; hydrogen bond O5-H···O7 2.22 Å | 6.68 |
| 5 | C2-C3-C4-O5 57°; C3-C4-O5-H19 -51°; C3-C4-C6-O7 59°; C4-C6-O7-H21 -173°; C4-C6-C8-C9 -56° | 7.05 |

**O=CC[C@@H](C[N+](=O)[O-])Oc1ccccc1**

| conformer | shape | relative energy (kJ/mol) |
| --- | --- | --- |
| 1 | O1-C2-C3-C4 7°; C2-C3-C4-C5 63°; C3-C4-C5-N6 58°; C4-C5-N6-O7 98°; C3-C4-O9-C10 165° | 0.00 |
| 2 | O1-C2-C3-C4 7°; C2-C3-C4-C5 63°; C3-C4-C5-N6 57°; C4-C5-N6-O7 99°; C3-C4-O9-C10 163° | 0.08 |
| 3 | O1-C2-C3-C4 6°; C2-C3-C4-C5 64°; C3-C4-C5-N6 61°; C4-C5-N6-O7 107°; C3-C4-O9-C10 76° | 0.96 |
| 4 | O1-C2-C3-C4 -4°; C2-C3-C4-C5 70°; C3-C4-C5-N6 -178°; C4-C5-N6-O7 40°; C3-C4-O9-C10 86° | 1.29 |
| 5 | O1-C2-C3-C4 -13°; C2-C3-C4-C5 167°; C3-C4-C5-N6 -75°; C4-C5-N6-O7 -76°; C3-C4-O9-C10 159° | 2.22 |